Computed conformers of O=C(Cc1nnn[nH]1)c1cnon1 (isolated molecules, atoms numbered as in the SMILES, hydrogens last, ±0.1 kcal/mol)

conformer  shape                                                                                  ΔE (kcal/mol)
1          O1-C2-C3-C4 -11°; C2-C3-C4-N5 -167°; O1-C2-C9-C10 -1°; hydrogen bond N8-H···O1 2.15 Å  0.00
2          O1-C2-C3-C4 -111°; C2-C3-C4-N5 106°; O1-C2-C9-C10 1°; hydrogen bond N8-H···N13 2.30 Å  1.33
3          O1-C2-C3-C4 0°; C2-C3-C4-N5 -180°; O1-C2-C9-C10 -180°; hydrogen bond N8-H···O1 2.13 Å  4.43